## Geometry (calculated, gas phase, Å, at the energy minimum)

38
C17H14F3N3O
C 0.98 1.57 -0.70
H 0.46 3.02 0.85
H -0.54 0.02 3.06
F 0.47 -4.64 0.65
H -3.08 1.56 -0.47
H 1.74 -1.52 1.74
C -1.43 -1.31 -1.21
H -0.01 2.05 -3.93
C 1.68 0.60 0.04
H 2.79 -1.21 -0.23
F -1.20 -4.22 -0.63
H -0.42 -1.72 2.82
H -1.92 1.21 1.68
C -2.26 -0.20 -1.38
C 1.84 0.63 1.54
H 1.75 -0.65 3.26
H -1.25 -2.01 -2.00
C -0.18 -0.75 2.37
H 1.33 1.50 1.95
C 1.34 -0.64 2.25
C -1.79 0.49 0.87
O 0.06 -2.58 0.19
H -2.74 -0.04 -2.33
C 0.39 2.76 -0.20
C -2.45 0.69 -0.34
N 2.08 -0.59 -2.04
N 1.38 0.27 -2.73
C -0.94 -0.59 1.08
C 0.84 1.34 -2.08
H -0.74 4.50 -0.69
N -0.45 3.34 -2.39
H 2.90 0.76 1.76
C -0.29 3.58 -1.06
C -0.81 -1.49 0.02
C 2.22 -0.43 -0.70
C 0.10 2.26 -2.87
F -1.33 -3.76 1.46
C -0.50 -3.78 0.41

Structure: FC(F)(F)Oc1ccccc1CCCc1cnnc2cnccc12

27
C11H10ClNO3S
C -0.85 -0.96 0.97
H -2.23 -1.69 -0.51
Cl -1.47 4.01 -0.46
H 0.36 0.32 3.23
C 0.90 1.07 -1.72
C 0.29 2.32 -1.60
H -0.66 -2.50 -0.57
O -1.83 -0.50 1.86
S 0.60 -1.64 1.86
H 0.58 3.13 -2.25
O 2.32 1.81 -3.49
N -2.41 -3.99 1.62
C -1.07 1.43 0.20
C 0.54 0.02 -0.89
C -1.42 -2.10 0.10
C 1.17 -0.13 2.66
H 1.56 0.57 1.92
C -1.97 -3.18 0.93
O 2.46 -0.32 -2.81
H 1.06 -0.93 -0.98
C -0.69 2.48 -0.63
H -1.84 1.58 0.94
C -0.45 0.19 0.07
H 1.97 -0.43 3.33
C 1.95 0.93 -2.76
H 3.13 -0.30 -3.51
H -2.01 -1.20 2.49

Structure: CS[C@](O)(CC#N)c1cc(Cl)cc(C(=O)O)c1

15
C6H3BrN4O
H 3.62 0.25 1.08
N -2.47 -1.37 2.25
N -3.06 -1.00 1.17
C 2.67 0.55 -0.56
C -2.33 -0.04 -0.89
C 0.34 -0.22 0.47
C -0.90 -0.63 1.01
N -1.13 -1.15 2.19
H -2.71 0.77 -2.96
O 3.75 0.07 0.14
C -2.53 0.39 -1.99
C 1.38 0.14 -0.02
Br 2.66 2.53 -0.64
H 2.79 0.25 -1.60
N -2.08 -0.52 0.35

Structure: C#Cn1nnnc1C#C[C@H](O)Br

29
C11H16O2
H 0.08 -1.04 -1.20
C 0.89 1.41 -0.59
C 0.14 2.02 1.68
C 0.03 -3.57 -0.60
C 2.27 0.88 -0.31
H 0.28 0.54 3.18
H -0.40 2.43 -1.92
C 0.60 2.06 -1.72
H 2.61 1.20 0.67
H 0.21 3.09 1.47
H 0.55 2.29 3.72
H 0.59 -0.69 1.25
H 0.73 -3.33 -1.39
C -2.01 -0.78 -0.98
O -2.04 -0.91 -2.32
C -0.33 -0.31 0.81
O -2.96 -0.43 -0.34
H -1.42 -2.88 0.76
H 1.36 2.24 -2.47
C -0.66 -1.17 -0.41
H 2.97 1.21 -1.07
H -0.04 -4.60 -0.28
H 2.27 -0.21 -0.30
H -1.12 1.54 0.06
H -1.13 -0.42 1.54
H -2.95 -0.70 -2.59
C -0.17 1.18 0.47
C -0.72 -2.62 -0.03
C 0.34 1.59 2.92

Structure: C=C[C@H](C[C@@H](C=C)C(=O)O)C(=C)C

29
C11H16O2
C 1.46 -0.40 0.22
H 1.25 0.23 1.07
C -0.98 2.42 0.50
C -0.82 0.26 -0.72
H -0.31 0.93 -1.42
C -2.10 -0.19 -1.37
C -1.15 1.10 0.50
H -2.54 -0.26 1.41
H 0.34 -1.46 -1.29
H -0.57 2.93 -0.37
H 2.65 -0.23 -1.62
C 2.55 1.65 -0.69
H 3.14 2.15 -1.45
H -1.87 -2.30 -1.29
H -1.25 3.03 1.36
C 2.20 -1.63 0.70
O 1.82 -1.96 1.96
H -2.75 0.61 -1.68
C -2.48 -1.45 -1.58
H 2.30 -2.77 2.17
H -2.04 1.07 2.46
H 2.19 2.24 0.14
H -0.95 -0.28 2.15
H -3.42 -1.67 -2.06
C 0.12 -0.89 -0.39
O 2.99 -2.27 0.07
C 2.28 0.35 -0.79
C -1.70 0.37 1.70
H -0.36 -1.57 0.32

Structure: C=C[C@@H](C[C@@H](C=C)C(=C)C)C(=O)O

17
C4H10BrNS
H -3.35 -1.33 -0.47
C 0.52 0.47 0.11
H -0.34 1.45 -1.44
C 0.34 -0.89 -0.55
C -2.36 -1.11 -0.06
S -1.21 -1.08 -1.44
N 0.52 1.50 -0.91
H 0.57 2.42 -0.48
H -2.40 -0.15 0.45
C 1.85 0.48 0.84
H 1.92 -0.33 1.56
Br 2.10 2.12 1.85
H -2.09 -1.89 0.65
H 2.67 0.44 0.13
H -0.27 0.60 0.87
H 0.41 -1.69 0.19
H 1.12 -1.03 -1.29

Structure: CSC[C@H](N)CBr